## Computed bond dissociation enthalpy by substituent (gas phase, 298.15 K, from a machine-learned potential, ±0.02 eV)

substituent: molecule; product; bond dissociation enthalpy (eV)
- 2-hydroxyethyl: OCCCC(O)CO; O[CH]C(O)CCCO + [H]; 4.047
- hydroxy: OCC(O)CO (glycerol); O[CH]C(O)CO + [H]; 4.061
- hydroxymethyl: OCCC(O)CO; O[CH]C(O)CCO + [H]; 4.088
- ethyl: CCCC(O)CO; CCCC(O)[CH]O + [H]; 4.098
- tert-butyl: CC(C)(C)CC(O)CO; CC(C)(C)CC(O)[CH]O + [H]; 4.102
- methyl: CCC(O)CO; CCC(O)[CH]O + [H]; 4.103
- cyclopropyl: OCC(O)CC1CC1; O[CH]C(O)CC1CC1 + [H]; 4.110
- propargyl: C#CCCC(O)CO; C#CCCC(O)[CH]O + [H]; 4.112
- trifluoromethoxy: OCC(O)COC(F)(F)F; O[CH]C(O)COC(F)(F)F + [H]; 4.116
- bromo: OCC(O)CBr; O[CH]C(O)CBr + [H]; 4.117
- benzyl: OCC(O)CCc1ccccc1; O[CH]C(O)CCc1ccccc1 + [H]; 4.118
- dimethylphosphino: CP(C)CC(O)CO; CP(C)CC(O)[CH]O + [H]; 4.118
- chloromethyl: OCC(O)CCCl; O[CH]C(O)CCCl + [H]; 4.119
- formyl: O=CCC(O)CO; O=CCC(O)[CH]O + [H]; 4.120
- cyanomethyl: N#CCCC(O)CO; N#CCCC(O)[CH]O + [H]; 4.123
- aminomethyl: NCCC(O)CO; NCCC(O)[CH]O + [H]; 4.123
- ethynyl: C#CCC(O)CO; C#CCC(O)[CH]O + [H]; 4.127
- 4-pyridyl: OCC(O)Cc1ccncc1; O[CH]C(O)Cc1ccncc1 + [H]; 4.128
- 4-aminophenyl: Nc1ccc(CC(O)CO)cc1; Nc1ccc(CC(O)[CH]O)cc1 + [H]; 4.128
- fluoro: OCC(O)CF; O[CH]C(O)CF + [H]; 4.129
- 4-methoxyphenyl: COc1ccc(CC(O)CO)cc1; COc1ccc(CC(O)[CH]O)cc1 + [H]; 4.131
- 4-methylphenyl: Cc1ccc(CC(O)CO)cc1; Cc1ccc(CC(O)[CH]O)cc1 + [H]; 4.131
- 4-nitrophenyl: O=[N+]([O-])c1ccc(CC(O)CO)cc1; O=[N+]([O-])c1ccc(CC(O)[CH]O)cc1 + [H]; 4.131
- acetyl: CC(=O)CC(O)CO; CC(=O)CC(O)[CH]O + [H]; 4.135
- methoxycarbonyl: COC(=O)CC(O)CO; COC(=O)CC(O)[CH]O + [H]; 4.136
- amino: NCC(O)CO; NCC(O)[CH]O + [H]; 4.137
- difluoromethyl: OCC(O)CC(F)F; O[CH]C(O)CC(F)F + [H]; 4.138
- phenoxy: OCC(O)COc1ccccc1; O[CH]C(O)COc1ccccc1 + [H]; 4.138
- 2-furyl: OCC(O)Cc1ccco1; O[CH]C(O)Cc1ccco1 + [H]; 4.138
- carboxymethyl: O=C(O)CCC(O)CO; O=C(O)CCC(O)[CH]O + [H]; 4.144
- carbamoyl: NC(=O)CC(O)CO; NC(=O)CC(O)[CH]O + [H]; 4.147
- 4-fluorophenyl: OCC(O)Cc1ccc(F)cc1; O[CH]C(O)Cc1ccc(F)cc1 + [H]; 4.149
- silyl: OCC(O)C[SiH3]; O[CH]C(O)C[SiH3] + [H]; 4.151
- 4-(trifluoromethyl)phenyl: OCC(O)Cc1ccc(C(F)(F)F)cc1; O[CH]C(O)Cc1ccc(C(F)(F)F)cc1 + [H]; 4.156
- cyclobutyl: OCC(O)CC1CCC1; O[CH]C(O)CC1CCC1 + [H]; 4.157
- H: CC(O)CO; CC(O)[CH]O + [H]; 4.176
- dihydroxyboryl: OCC(O)CB(O)O; O[CH]C(O)CB(O)O + [H]; 4.176
- cyano: N#CCC(O)CO; N#CCC(O)[CH]O + [H]; 4.179
- propynyl: CC#CCC(O)CO; CC#CCC(O)[CH]O + [H]; 4.191
- isopropenyl: C=C(C)CC(O)CO; C=C(C)CC(O)[CH]O + [H]; 4.207

- H: O=CC(=O)C1CCC1; [CH]=O + O=[C]C1CCC1; 3.140
- 4-pyridyl: O=C(C(=O)C1CCC1)c1ccncc1; O=[C]c1ccncc1 + O=[C]C1CCC1; 3.174
- carbamoyl: NC(=O)C(=O)C(=O)C1CCC1; NC(=O)[C]=O + O=[C]C1CCC1; 3.181
- 2-furyl: O=C(C(=O)C1CCC1)c1ccco1; O=[C]c1ccco1 + O=[C]C1CCC1; 3.222
- acetoxy: CC(=O)OC(=O)C(=O)C1CCC1; CC(=O)O[C]=O + O=[C]C1CCC1; 3.415
- acetamido: CC(=O)NC(=O)C(=O)C1CCC1; CC(=O)N[C]=O + O=[C]C1CCC1; 3.428

- vinyl: C=CC1CC(=O)N(Cl)C1; C=C[C]1CC(=O)N(Cl)C1 + [H]; 3.634
- phenyl: O=C1CC(c2ccccc2)CN1Cl; O=C1C[C](c2ccccc2)CN1Cl + [H]; 3.714
- ethynyl: C#CC1CC(=O)N(Cl)C1; C#C[C]1CC(=O)N(Cl)C1 + [H]; 3.779
- formyl: O=CC1CC(=O)N(Cl)C1; O=C[C]1CC(=O)N(Cl)C1 + [H]; 3.829
- acetyl: CC(=O)C1CC(=O)N(Cl)C1; CC(=O)[C]1CC(=O)N(Cl)C1 + [H]; 3.859
- cyano: N#CC1CC(=O)N(Cl)C1; N#C[C]1CC(=O)N(Cl)C1 + [H]; 3.927
- carboxy: O=C(O)C1CC(=O)N(Cl)C1; O=C(O)[C]1CC(=O)N(Cl)C1 + [H]; 3.945
- methoxycarbonyl: COC(=O)C1CC(=O)N(Cl)C1; COC(=O)[C]1CC(=O)N(Cl)C1 + [H]; 3.960
- dimethylamino: CN(C)C1CC(=O)N(Cl)C1; CN(C)[C]1CC(=O)N(Cl)C1 + [H]; 3.973
- amino: NC1CC(=O)N(Cl)C1; N[C]1CC(=O)N(Cl)C1 + [H]; 3.977
- carbamoyl: NC(=O)C1CC(=O)N(Cl)C1; NC(=O)[C]1CC(=O)N(Cl)C1 + [H]; 3.992
- methylthio: CSC1CC(=O)N(Cl)C1; CS[C]1CC(=O)N(Cl)C1 + [H]; 3.993
- mercapto: O=C1CC(S)CN1Cl; O=C1C[C](S)CN1Cl + [H]; 4.042
- acetamido: CC(=O)NC1CC(=O)N(Cl)C1; CC(=O)N[C]1CC(=O)N(Cl)C1 + [H]; 4.068
- nitro: O=C1CC([N+](=O)[O-])CN1Cl; O=C1C[C]([N+](=O)[O-])CN1Cl + [H]; 4.095
- methoxy: COC1CC(=O)N(Cl)C1; CO[C]1CC(=O)N(Cl)C1 + [H]; 4.139
- cyclopropyl: O=C1CC(C2CC2)CN1Cl; O=C1C[C](C2CC2)CN1Cl + [H]; 4.145
- hydroxy: O=C1CC(O)CN1Cl; O=C1C[C](O)CN1Cl + [H]; 4.146
- chloro: O=C1CC(Cl)CN1Cl; O=C1C[C](Cl)CN1Cl + [H]; 4.184
- tert-butyl: CC(C)(C)C1CC(=O)N(Cl)C1; CC(C)(C)[C]1CC(=O)N(Cl)C1 + [H]; 4.185
- methyl: CC1CC(=O)N(Cl)C1; C[C]1CC(=O)N(Cl)C1 + [H]; 4.204
- bromo: O=C1CC(Br)CN1Cl; O=C1C[C](Br)CN1Cl + [H]; 4.222
- benzyl: O=C1CC(Cc2ccccc2)CN1Cl; O=C1C[C](Cc2ccccc2)CN1Cl + [H]; 4.224
- ethyl: CCC1CC(=O)N(Cl)C1; CC[C]1CC(=O)N(Cl)C1 + [H]; 4.225
- aminomethyl: NCC1CC(=O)N(Cl)C1; NC[C]1CC(=O)N(Cl)C1 + [H]; 4.231
- isopropyl: CC(C)C1CC(=O)N(Cl)C1; CC(C)[C]1CC(=O)N(Cl)C1 + [H]; 4.241
- hydroxymethyl: O=C1CC(CO)CN1Cl; O=C1C[C](CO)CN1Cl + [H]; 4.274
- methylsulfonyl: CS(=O)(=O)C1CC(=O)N(Cl)C1; CS(=O)(=O)[C]1CC(=O)N(Cl)C1 + [H]; 4.288
- H: O=C1CCCN1Cl; O=C1C[CH]CN1Cl + [H]; 4.291
- acetoxy: CC(=O)OC1CC(=O)N(Cl)C1; CC(=O)O[C]1CC(=O)N(Cl)C1 + [H]; 4.303
- trifluoromethyl: O=C1CC(C(F)(F)F)CN1Cl; O=C1C[C](C(F)(F)F)CN1Cl + [H]; 4.338
- fluoro: O=C1CC(F)CN1Cl; O=C1C[C](F)CN1Cl + [H]; 4.352